**Bond lengths and angles (calculated, isolated molecules, atoms numbered as in the SMILES, hydrogens last)**

**CN[C@@H]1CO[C@H]2CC(C(C)=O)(C(C)=O)C[C@@H](N(C)C)[C@@H]2[C@@H](SC)C1**

bond: length (Å)
C1-N2: 1.457
N2-C3: 1.462
C3-C4: 1.523
C4-O5: 1.414
O5-C6: 1.415
C6-C7: 1.519
C7-C8: 1.528
C8-C9: 1.541
C9-C10: 1.507
C9=O11: 1.210
C8-C12: 1.540
C12-C13: 1.507
C12=O14: 1.212
C8-C15: 1.531
C15-C16: 1.535
C16-N17: 1.461
N17-C18: 1.451
N17-C19: 1.452
C16-C20: 1.540
C20-C21: 1.544
C21-S22: 1.820
S22-C23: 1.799
C21-C24: 1.533
C24-C3: 1.524
C20-C6: 1.528

angle: value (degrees)
C1-N2-C3: 113.7
N2-C3-C4: 108.2
N2-C3-C24: 108.6
C4-C3-C24: 112.6
C3-C4-O5: 113.6
C4-O5-C6: 114.1
O5-C6-C7: 107.3
O5-C6-C20: 111.8
C7-C6-C20: 111.1
C6-C7-C8: 111.4
C7-C8-C9: 109.6
C7-C8-C12: 111.7
C7-C8-C15: 110.1
C9-C8-C12: 104.5

**S=CS**

bond: length (Å)
S1=C2: 1.617
C2-S3: 1.728

angle: value (degrees)
S1-C2-S3: 128.0

**CN(C)CSCS(C)(=O)=O**

bond: length (Å)
C1-N2: 1.452
N2-C3: 1.455
N2-C4: 1.441
C4-S5: 1.818
S5-C6: 1.792
C6-S7: 1.783
S7-C8: 1.765
S7=O9: 1.434
S7=O10: 1.437

angle: value (degrees)
C1-N2-C3: 111.3
C1-N2-C4: 112.0
C3-N2-C4: 110.8
N2-C4-S5: 112.3
C4-S5-C6: 98.7
S5-C6-S7: 115.5
C6-S7-C8: 104.5
C6-S7-O9: 106.9
C6-S7-O10: 108.3
C8-S7-O9: 108.4
C8-S7-O10: 108.0
O9-S7-O10: 119.7

**NC(N)Cc1ccco1**

bond: length (Å)
N1-C2: 1.458
C2-N3: 1.457
C2-C4: 1.532
C4-C5: 1.486
C5:C6: 1.358
C6:C7: 1.433
C7:C8: 1.353
C8:O9: 1.362
O9:C5: 1.369

angle: value (degrees)
N1-C2-N3: 117.9
N1-C2-C4: 108.6
N3-C2-C4: 109.1
C2-C4-C5: 113.2
C4-C5-C6: 133.0
C4-C5-O9: 117.3
C6-C5-O9: 109.6
C5-C6-C7: 106.7
C6-C7-C8: 106.0
C7-C8-O9: 110.6
C8-O9-C5: 107.1

**CC(=O)[C@@H]1NC[C@@H](N(C)c2ccc3nccnc3c2)CS1**

bond: length (Å)
C1-C2: 1.501
C2=O3: 1.213
C2-C4: 1.521
C4-N5: 1.433
N5-C6: 1.456
C6-C7: 1.536
C7-N8: 1.451
N8-C9: 1.453
N8-C10: 1.380
C10:C11: 1.432
C11:C12: 1.366
C12:C13: 1.414
C13:N14: 1.357
N14:C15: 1.314
C15:C16: 1.415
C16:N17: 1.312
N17:C18: 1.365
C18:C19: 1.408
C7-C20: 1.544
C20-S21: 1.808
S21-C4: 1.858
C19:C10: 1.387
C18:C13: 1.416

angle: value (degrees)
C1-C2-O3: 123.0
C1-C2-C4: 117.0
O3-C2-C4: 120.1
C2-C4-N5: 110.5
C2-C4-S21: 104.6
N5-C4-S21: 114.3
C4-N5-C6: 115.5
N5-C6-C7: 112.0
C6-C7-N8: 112.9
C6-C7-C20: 111.1
N8-C7-C20: 112.7
C7-N8-C9: 118.2
C7-N8-C10: 120.3
C9-N8-C10: 119.3

**Cc1ccc(CC#CC(C)C)cc1**

bond: length (Å)
C1-C2: 1.503
C2:C3: 1.396
C3:C4: 1.387
C4:C5: 1.396
C5-C6: 1.516
C6-C7: 1.461
C7#C8: 1.207
C8-C9: 1.466
C9-C10: 1.528
C9-C11: 1.529
C5:C12: 1.389
C12:C13: 1.393
C13:C2: 1.391

angle: value (degrees)
C1-C2-C3: 120.8
C1-C2-C13: 121.3
C3-C2-C13: 117.9
C2-C3-C4: 120.9
C3-C4-C5: 120.9
C4-C5-C6: 119.0
C4-C5-C12: 118.4
C6-C5-C12: 122.6
C5-C6-C7: 114.5
C6-C7-C8: 178.7
C7-C8-C9: 178.5
C8-C9-C10: 110.9
C8-C9-C11: 110.4
C10-C9-C11: 111.0